## Enthalpies of isomers, calculated (gas phase, 298.15 K, machine-learned potential, ±1 kJ/mol)

### C9H11N3O2

isomer	enthalpy above the lowest of these (kJ/mol)
CC(=O)c1nccnc1[C@H](C)/C=N\O	0
CC(=O)c1nccnc1[C@H](C)/C=N/O	1

### C14H16O

isomer	enthalpy above the lowest of these (kJ/mol)
C=C(/C=C/Oc1ccccc1)C1CCC1	0
C=C(/C=C\Oc1ccccc1)C1CCC1	3

### C5H6BrF

isomer	enthalpy above the lowest of these (kJ/mol)
C=C(Br)/C=C/CF	0
C=C(Br)/C=C\CF	16

### C8H12BrNO3

isomer	enthalpy above the lowest of these (kJ/mol)
CC(=O)[C@H]1C[C@H](Br)CC[C@@H]1[N+](=O)[O-]	0
CC(=O)[C@H]1C[C@@H](Br)CC[C@@H]1[N+](=O)[O-]	2
CC(=O)[C@H]1C[C@H](Br)CC[C@H]1[N+](=O)[O-]	6
CC(=O)[C@H]1C[C@@H](Br)CC[C@H]1[N+](=O)[O-]	10